**Reaction enthalpies from bond strengths, calculated (isolated molecules, 298.15 K, bond dissociation enthalpies in kJ/mol, machine-learned potential, ±1.9 kJ/mol)**

C#CC=C(C)C(=O)O + methane, C → ethane, CC + C#CC=CC(=O)O: ΔH 29.1 kJ/mol
  broken: C-C in C#CC=C(C)C(=O)O 446.4, C-H in methane, C 438.0
  formed: C-C in ethane, CC 376.5, C-H in C#CC=CC(=O)O 478.8

C=C(C)Br + methane, C → CC=C(C)Br + hydrogen, [H][H]: ΔH 41.5 kJ/mol
  broken: C-H in C=C(C)Br 460.8, C-H in methane, C 438.0
  formed: C-C in CC=C(C)Br 421.9, H-H in hydrogen, [H][H] 435.4

C=C(C)C#CC + chlorine, ClCl → C=C(Cl)C#CC + chloromethane, CCl: ΔH -72.7 kJ/mol
  broken: C-C in C=C(C)C#CC 383.5, Cl-Cl in chlorine, ClCl 242.0
  formed: C-Cl in C=C(Cl)C#CC 348.5, C-Cl in chloromethane, CCl 349.7